Calculated effects of one substituent (isolated molecules, 298.15 K, ±2 kJ/mol)

Bond dissociation enthalpy:

| substituent | molecule | product | bond dissociation enthalpy (kJ/mol) |
| --- | --- | --- | --- |
| dimethylamino | CN(C)COC(=N)C[N+](=O)[O-] | CN(C)CO[C]=N + [CH2][N+](=O)[O-] | 374 |
| 4-aminophenyl | N=C(C[N+](=O)[O-])OCc1ccc(N)cc1 | N=[C]OCc1ccc(N)cc1 + [CH2][N+](=O)[O-] | 380 |
| 2-thienyl | N=C(C[N+](=O)[O-])OCc1cccs1 | N=[C]OCc1cccs1 + [CH2][N+](=O)[O-] | 380 |
| H | COC(=N)C[N+](=O)[O-] | CO[C]=N + [CH2][N+](=O)[O-] | 381 |
| fluoromethyl | N=C(C[N+](=O)[O-])OCCF | N=[C]OCCF + [CH2][N+](=O)[O-] | 382 |
| formyl | N=C(C[N+](=O)[O-])OCC=O | N=[C]OCC=O + [CH2][N+](=O)[O-] | 384 |
| methylsulfinyl | CS(=O)COC(=N)C[N+](=O)[O-] | CS(=O)CO[C]=N + [CH2][N+](=O)[O-] | 384 |

| substituent | molecule | product | bond dissociation enthalpy (kJ/mol) |
| --- | --- | --- | --- |
| H | CC(O)c1ccc(C#N)cc1 | C[CH]c1ccc(C#N)cc1 + [OH] | 345 |
| 4-pyridyl | N#Cc1ccc(C(O)Cc2ccncc2)cc1 | N#Cc1ccc([CH]Cc2ccncc2)cc1 + [OH] | 353 |
| 4-fluorophenyl | N#Cc1ccc(C(O)Cc2ccc(F)cc2)cc1 | N#Cc1ccc([CH]Cc2ccc(F)cc2)cc1 + [OH] | 353 |
| chloromethyl | N#Cc1ccc(C(O)CCCl)cc1 | N#Cc1ccc([CH]CCCl)cc1 + [OH] | 353 |
| methoxymethyl | COCCC(O)c1ccc(C#N)cc1 | COCC[CH]c1ccc(C#N)cc1 + [OH] | 357 |
| aminomethyl | N#Cc1ccc(C(O)CCN)cc1 | N#Cc1ccc([CH]CCN)cc1 + [OH] | 361 |

Deprotonation enthalpy:

| substituent | molecule | product | deprotonation enthalpy (kJ/mol) |
| --- | --- | --- | --- |
| nitroamino | CN(C)CC(=O)CN[N+](=O)[O-] | CN(C)[CH-]C(=O)CN[N+](=O)[O-] | 1447 |
| methylsulfonyl | CN(C)CC(=O)CS(C)(=O)=O | CN(C)[CH-]C(=O)CS(C)(=O)=O | 1458 |
| nitro | CN(C)CC(=O)C[N+](=O)[O-] | CN(C)[CH-]C(=O)C[N+](=O)[O-] | 1463 |
| carbamoyl | CN(C)CC(=O)CC(N)=O | CN(C)[CH-]C(=O)CC(N)=O | 1469 |
| cyano | CN(C)CC(=O)CC#N | CN(C)[CH-]C(=O)CC#N | 1472 |
| acetamido | CC(=O)NCC(=O)CN(C)C | CC(=O)NCC(=O)[CH-]N(C)C | 1478 |
| hydroxymethyl | CN(C)CC(=O)CCO | CN(C)[CH-]C(=O)CCO | 1481 |
| trifluoromethyl | CN(C)CC(=O)CC(F)(F)F | CN(C)[CH-]C(=O)CC(F)(F)F | 1483 |
| nitrosooxy | CN(C)CC(=O)CON=O | CN(C)[CH-]C(=O)CON=O | 1484 |
| bromo | CN(C)CC(=O)CBr | CN(C)[CH-]C(=O)CBr | 1486 |
| formyl | CN(C)CC(=O)CC=O | CN(C)[CH-]C(=O)CC=O | 1486 |
| mercapto | CN(C)CC(=O)CS | CN(C)[CH-]C(=O)CS | 1488 |
| chloro | CN(C)CC(=O)CCl | CN(C)[CH-]C(=O)CCl | 1489 |
| acetyl | CC(=O)CC(=O)CN(C)C | CC(=O)CC(=O)[CH-]N(C)C | 1491 |
| hydroxy | CN(C)CC(=O)CO | CN(C)[CH-]C(=O)CO | 1492 |
| fluoro | CN(C)CC(=O)CF | CN(C)[CH-]C(=O)CF | 1494 |
| diazomethyl | CN(C)CC(=O)CC=[N+]=[N-] | CN(C)[CH-]C(=O)CC=[N+]=[N-] | 1496 |
| carboxy | CN(C)CC(=O)CC(=O)O | CN(C)[CH-]C(=O)CC(=O)O | 1501 |
| acetoxy | CC(=O)OCC(=O)CN(C)C | CC(=O)OCC(=O)[CH-]N(C)C | 1505 |
| methoxycarbonyl | COC(=O)CC(=O)CN(C)C | COC(=O)CC(=O)[CH-]N(C)C | 1506 |
| methylthio | CSCC(=O)CN(C)C | CSCC(=O)[CH-]N(C)C | 1506 |
| ethynyl | C#CCC(=O)CN(C)C | C#CCC(=O)[CH-]N(C)C | 1506 |
| aminomethyl | CN(C)CC(=O)CCN | CN(C)[CH-]C(=O)CCN | 1508 |
| benzyl | CN(C)CC(=O)CCc1ccccc1 | CN(C)[CH-]C(=O)CCc1ccccc1 | 1508 |
| phenyl | CN(C)CC(=O)Cc1ccccc1 | CN(C)[CH-]C(=O)Cc1ccccc1 | 1509 |
| methoxy | COCC(=O)CN(C)C | COCC(=O)[CH-]N(C)C | 1511 |
| vinyl | C=CCC(=O)CN(C)C | C=CCC(=O)[CH-]N(C)C | 1512 |
| tert-butyl | CN(C)CC(=O)CC(C)(C)C | CN(C)[CH-]C(=O)CC(C)(C)C | 1514 |
| amino | CN(C)CC(=O)CN | CN(C)[CH-]C(=O)CN | 1516 |
| isopropyl | CC(C)CC(=O)CN(C)C | CC(C)CC(=O)[CH-]N(C)C | 1521 |
| cyclopropyl | CN(C)CC(=O)CC1CC1 | CN(C)[CH-]C(=O)CC1CC1 | 1521 |
| ethyl | CCCC(=O)CN(C)C | CCCC(=O)[CH-]N(C)C | 1521 |
| methyl | CCC(=O)CN(C)C | CCC(=O)[CH-]N(C)C | 1526 |
| H | CC(=O)CN(C)C | CC(=O)[CH-]N(C)C | 1529 |